**Calculated bond strengths (isolated molecules, 298.15 K, some bonds left out, machine-learned potential, ±0.5 kcal/mol)**

COC(=O)c1cnccc1N:

bond: radicals formed; bond dissociation enthalpy (kcal/mol)
C-O: [CH3] (methyl radical) + Nc1ccncc1C([O])=O; 89.5
C-H: [CH2]OC(=O)c1cnccc1N + [H] (hydrogen atom); 99.3
C-O: C[O] (methoxy radical) + Nc1ccncc1[C]=O; 100.3
N-H: COC(=O)c1cnccc1[NH] + [H] (hydrogen atom); 100.8
C-H: COC(=O)c1[c]nccc1N + [H] (hydrogen atom); 107.3
C-H: COC(=O)c1cn[c]cc1N + [H] (hydrogen atom); 107.7
C-N: COC(=O)c1[c]ccnc1 + [NH2] (amino radical); 111.5
C-C: CO[C]=O + Nc1[c]cncc1; 112.4
C-H: COC(=O)c1cnc[c]c1N + [H] (hydrogen atom); 114.0

COC(=O)c1cnccc1N(C)C:

C-N: C[N]c1ccncc1C(=O)OC + [CH3] (methyl radical); 75.3
C-O: [CH3] (methyl radical) + CN(C)c1ccncc1C([O])=O; 83.6
C-H: [CH2]N(C)c1ccncc1C(=O)OC + [H] (hydrogen atom); 92.2
C-N: COC(=O)c1[c]ccnc1 + C[N]C; 93.8
C-O: C[O] (methoxy radical) + CN(C)c1ccncc1[C]=O; 97.7
C-C: CO[C]=O + CN(C)c1[c]cncc1; 102.0
C-H: COC(=O)c1[c]nccc1N(C)C + [H] (hydrogen atom); 107.3
C-H: COC(=O)c1cn[c]cc1N(C)C + [H] (hydrogen atom); 107.4
C-H: COC(=O)c1cnc[c]c1N(C)C + [H] (hydrogen atom); 112.4